Bond lengths and angles (calculated, gas phase, atoms numbered as in the SMILES, hydrogens last)

**CC(C)(C)Cc1c[nH]c(Oc2nc(S)cnc2C=O)n1**

bond,length (Å)
C1-C2,1.527
C2-C3,1.527
C2-C4,1.526
C2-C5,1.543
C5-C6,1.489
C6:C7,1.364
C7:N8,1.387
N8:C9,1.343
C9-O10,1.356
O10-C11,1.363
C11:N12,1.318
N12:C13,1.331
C13-S14,1.751
C13:C15,1.400
C15:N16,1.322
N16:C17,1.337
C17-C18,1.483
C18=O19,1.209
C9:N20,1.297
N20:C6,1.393
C17:C11,1.402

angle,value (degrees)
C1-C2-C3,109.1
C1-C2-C4,109.4
C1-C2-C5,107.5
C3-C2-C4,109.6
C3-C2-C5,110.9
C4-C2-C5,110.3
C2-C5-C6,115.6
C5-C6-C7,128.4
C5-C6-N20,121.8
C7-C6-N20,109.8
C6-C7-N8,106.0
C7-N8-C9,105.6
N8-C9-O10,119.2
N8-C9-N20,114.3

**CC(C)(C)Cc1cc(S(C)(=O)=O)c2nnccc2c1**

bond,length (Å)
C1-C2,1.526
C2-C3,1.527
C2-C4,1.527
C2-C5,1.546
C5-C6,1.502
C6:C7,1.424
C7:C8,1.367
C8-S9,1.782
S9-C10,1.761
S9=O11,1.436
S9=O12,1.430
C8:C13,1.426
C13:N14,1.359
N14:N15,1.302
N15:C16,1.357
C16:C17,1.371
C17:C18,1.403
C18:C19,1.417
C19:C6,1.371
C18:C13,1.413

angle,value (degrees)
C1-C2-C3,109.5
C1-C2-C4,109.2
C1-C2-C5,110.5
C3-C2-C4,109.3
C3-C2-C5,111.0
C4-C2-C5,107.3
C2-C5-C6,115.1
C5-C6-C7,119.7
C5-C6-C19,121.7
C7-C6-C19,118.6
C6-C7-C8,121.8
C7-C8-S9,116.8
C7-C8-C13,120.2
S9-C8-C13,122.8

**CC(C)(C)Cc1ccc(OC[C@H]2CCN2)cc1**

bond,length (Å)
C1-C2,1.527
C2-C3,1.526
C2-C4,1.526
C2-C5,1.544
C5-C6,1.504
C6:C7,1.390
C7:C8,1.395
C8:C9,1.391
C9-O10,1.362
O10-C11,1.417
C11-C12,1.505
C12-C13,1.539
C13-C14,1.540
C14-N15,1.484
C9:C16,1.395
C16:C17,1.384
C17:C6,1.399
N15-C12,1.480

angle,value (degrees)
C1-C2-C3,109.2
C1-C2-C4,109.2
C1-C2-C5,107.7
C3-C2-C4,109.4
C3-C2-C5,110.6
C4-C2-C5,110.7
C2-C5-C6,115.7
C5-C6-C7,121.4
C5-C6-C17,121.2
C7-C6-C17,117.4
C6-C7-C8,122.0
C7-C8-C9,119.4
C8-C9-O10,124.4
C8-C9-C16,119.6

**CC(C)(C)Cc1ccccc1/C=C/c1cncnn1**

bond,length (Å)
C1-C2,1.526
C2-C3,1.526
C2-C4,1.527
C2-C5,1.547
C5-C6,1.507
C6:C7,1.398
C7:C8,1.387
C8:C9,1.392
C9:C10,1.384
C10:C11,1.402
C11-C12,1.465
C12=C13,1.342
C13-C14,1.460
C14:C15,1.403
C15:N16,1.319
N16:C17,1.339
C17:N18,1.329
N18:N19,1.328
C11:C6,1.409
N19:C14,1.337

angle,value (degrees)
C1-C2-C3,109.2
C1-C2-C4,109.1
C1-C2-C5,110.7
C3-C2-C4,109.1
C3-C2-C5,111.4
C4-C2-C5,107.3
C2-C5-C6,116.1
C5-C6-C7,118.5
C5-C6-C11,123.1
C7-C6-C11,118.3
C6-C7-C8,121.9
C7-C8-C9,119.6
C8-C9-C10,119.4
C9-C10-C11,121.5

**CC(C)(C)Cc1n[nH]nc1OC[C@]1(Cl)CCC[C@H]1O**

bond,length (Å)
C1-C2,1.526
C2-C3,1.526
C2-C4,1.526
C2-C5,1.542
C5-C6,1.489
C6:N7,1.333
N7:N8,1.318
N8:N9,1.334
N9:C10,1.327
C10-O11,1.339
O11-C12,1.434
C12-C13,1.519
C13-Cl14,1.800
C13-C15,1.520
C15-C16,1.544
C16-C17,1.545
C17-C18,1.522
C18-O19,1.399
C10:C6,1.409
C18-C13,1.535

angle,value (degrees)
C1-C2-C3,109.4
C1-C2-C4,109.4
C1-C2-C5,107.6
C3-C2-C4,109.7
C3-C2-C5,110.5
C4-C2-C5,110.2
C2-C5-C6,115.0
C5-C6-N7,123.7
C5-C6-C10,129.2
N7-C6-C10,107.0
C6-N7-N8,104.4
N7-N8-N9,116.2
N8-N9-C10,102.5
N9-C10-O11,125.3

**CC(C)(C)Cc1n[nH]nc1OC[C@]1(Cl)CCC[C@@H]1O**

bond,length (Å)
C1-C2,1.526
C2-C3,1.526
C2-C4,1.526
C2-C5,1.542
C5-C6,1.488
C6:N7,1.332
N7:N8,1.319
N8:N9,1.335
N9:C10,1.326
C10-O11,1.336
O11-C12,1.429
C12-C13,1.516
C13-Cl14,1.804
C13-C15,1.526
C15-C16,1.540
C16-C17,1.546
C17-C18,1.524
C18-O19,1.415
C10:C6,1.410
C18-C13,1.541

angle,value (degrees)
C1-C2-C3,109.4
C1-C2-C4,109.8
C1-C2-C5,110.5
C3-C2-C4,109.4
C3-C2-C5,107.6
C4-C2-C5,110.2
C2-C5-C6,115.0
C5-C6-N7,124.2
C5-C6-C10,128.8
N7-C6-C10,107.0
C6-N7-N8,104.5
N7-N8-N9,116.0
N8-N9-C10,102.6
N9-C10-O11,125.7